Conformers (computed, isolated molecules, atoms numbered as in the SMILES, hydrogens last, machine-learned potential, ±0.4 kJ/mol):

NC(=O)[C@H]1CC[C@H](B(O)O)NC1

conformer,shape,relative energy (kJ/mol)
1,H13-N1-C2-O3 179°; N1-C2-C4-C5 115°; C6-C7-B8-O9 -98°; C7-B8-O9-H21 0°; C7-B8-O10-H22 -176°; C2 on C4 equatorial; B8 on C7 equatorial; hydrogen bond O9-H···N11 2.24 Å,0.00
2,H13-N1-C2-O3 -179°; N1-C2-C4-C5 -124°; C6-C7-B8-O9 -159°; C7-B8-O9-H21 -179°; C7-B8-O10-H22 -4°; C2 on C4 equatorial; B8 on C7 equatorial,14.96
3,H13-N1-C2-O3 2°; N1-C2-C4-C5 116°; C6-C7-B8-O9 -12°; C7-B8-O9-H21 -179°; C7-B8-O10-H22 -6°; C2 on C4 equatorial; B8 on C7 equatorial,19.06
4,H13-N1-C2-O3 179°; N1-C2-C4-C5 116°; C6-C7-B8-O9 30°; C7-B8-O9-H21 177°; C7-B8-O10-H22 -179°; C2 on C4 equatorial; B8 on C7 equatorial,21.48

C#CCc1cccc(OC)c1

conformer,shape,relative energy (kJ/mol)
1,C2-C3-C4-C5 -168°; C7-C8-O9-C10 -180°,0.00
2,C2-C3-C4-C5 -86°; C7-C8-O9-C10 0°,3.25
3,C2-C3-C4-C5 -82°; C7-C8-O9-C10 179°,3.43

CN(C)[C@]1(/C(O)=N/O)CCNCC[C@H]1F

conformer,shape,relative energy (kJ/mol)
1,C1-N2-C4-C5 -166°; N2-C4-C5-O6 43°; C4-C5-O6-H22 -13°; C5-N7-O8-H23 -1°; hydrogen bond O6-H···N2 2.05 Å,0.00
2,C1-N2-C4-C5 -81°; N2-C4-C5-O6 36°; C4-C5-O6-H22 178°; C5-N7-O8-H23 -179°; hydrogen bond O6-H···O8 1.92 Å,6.24
3,C1-N2-C4-C5 160°; N2-C4-C5-O6 -31°; C4-C5-O6-H22 12°; C5-N7-O8-H23 1°; hydrogen bond O6-H···N2 1.90 Å,12.16
4,C1-N2-C4-C5 -38°; N2-C4-C5-O6 94°; C4-C5-O6-H22 -177°; C5-N7-O8-H23 -178°; hydrogen bond O6-H···O8 1.92 Å,12.54
5,C1-N2-C4-C5 169°; N2-C4-C5-O6 -53°; C4-C5-O6-H22 -177°; C5-N7-O8-H23 174°; hydrogen bond O6-H···O8 1.92 Å,15.41